Calculated bond lengths and angles (gas phase, atoms numbered as in the SMILES, hydrogens last)

O=C(O)C(=O)c1nc(SCSc2cccs2)n[nH]1:

bond     length (Å)
O1=C2    1.203
C2-O3    1.321
C2-C4    1.541
C4=O5    1.211
C4-C6    1.463
C6:N7    1.327
N7:C8    1.350
C8-S9    1.742
S9-C10   1.806
C10-S11  1.814
S11-C12  1.745
C12:C13  1.372
C13:C14  1.417
C14:C15  1.370
C15:S16  1.707
C8:N17   1.338
N17:N18  1.335
N18:C6   1.346
S16:C12  1.723

angle      value (degrees)
O1-C2-O3   124.0
O1-C2-C4   123.9
O3-C2-C4   112.1
C2-C4-O5   117.8
C2-C4-C6   118.2
O5-C4-C6   123.9
C4-C6-N7   125.8
C4-C6-N18  124.2
N7-C6-N18  110.1
C6-N7-C8   102.4
N7-C8-S9   120.4
N7-C8-N17  115.0
S9-C8-N17  124.7
C8-S9-C10  100.5

CN(C[C@@H]1NCCCO1)[C@@H]1[C@@H](C(N)=O)NC[C@@](Br)(C=O)[C@@H]1O:

bond      length (Å)
C1-N2     1.458
N2-C3     1.450
C3-C4     1.520
C4-N5     1.471
N5-C6     1.469
C6-C7     1.524
C7-C8     1.533
C8-O9     1.426
N2-C10    1.457
C10-C11   1.532
C11-C12   1.534
C12-N13   1.342
C12=O14   1.223
C11-N15   1.460
N15-C16   1.447
C16-C17   1.517
C17-Br18  1.971
C17-C19   1.518
C19=O20   1.204
C17-C21   1.526
C21-O22   1.415
O9-C4     1.400
C21-C10   1.546

angle       value (degrees)
C1-N2-C3    112.6
C1-N2-C10   118.2
C3-N2-C10   112.9
N2-C3-C4    111.7
C3-C4-N5    111.0
C3-C4-O9    106.3
N5-C4-O9    109.5
C4-N5-C6    111.5
N5-C6-C7    111.4
C6-C7-C8    107.9
C7-C8-O9    111.0
C8-O9-C4    111.8
N2-C10-C11  113.6
N2-C10-C21  114.4

CN(C[C@@H]1NCCCO1)[C@@H]1[C@@H](O)[C@@](Br)(C=O)CN[C@H]1C(N)=O:

bond      length (Å)
C1-N2     1.455
N2-C3     1.459
C3-C4     1.528
C4-N5     1.443
N5-C6     1.464
C6-C7     1.524
C7-C8     1.519
C8-O9     1.423
N2-C10    1.463
C10-C11   1.535
C11-O12   1.408
C11-C13   1.520
C13-Br14  1.974
C13-C15   1.518
C15=O16   1.203
C13-C17   1.531
C17-N18   1.436
N18-C19   1.446
C19-C20   1.534
C20-N21   1.351
C20=O22   1.219
O9-C4     1.431
C19-C10   1.554

angle       value (degrees)
C1-N2-C3    111.1
C1-N2-C10   114.8
C3-N2-C10   114.6
N2-C3-C4    111.5
C3-C4-N5    110.1
C3-C4-O9    112.0
N5-C4-O9    113.8
C4-N5-C6    112.9
N5-C6-C7    111.7
C6-C7-C8    109.2
C7-C8-O9    111.2
C8-O9-C4    113.2
N2-C10-C11  113.2
N2-C10-C19  110.2

OC[C@@H](Cl)c1ccc(Cl)cc1:

bond     length (Å)
O1-C2    1.405
C2-C3    1.521
C3-Cl4   1.804
C3-C5    1.499
C5:C6    1.392
C6:C7    1.391
C7:C8    1.387
C8-Cl9   1.730
C8:C10   1.390
C10:C11  1.387
C11:C5   1.395

angle       value (degrees)
O1-C2-C3    112.8
C2-C3-Cl4   108.0
C2-C3-C5    112.1
Cl4-C3-C5   111.2
C3-C5-C6    119.6
C3-C5-C11   121.3
C6-C5-C11   119.1
C5-C6-C7    120.9
C6-C7-C8    119.0
C7-C8-Cl9   119.5
C7-C8-C10   121.1
Cl9-C8-C10  119.4
C8-C10-C11  119.2
C10-C11-C5  120.7

C/C=C(\NC)c1nc(C)cc([N+](=O)[O-])c1Br:

bond      length (Å)
C1-C2     1.497
C2=C3     1.343
C3-N4     1.394
N4-C5     1.456
C3-C6     1.487
C6:N7     1.336
N7:C8     1.338
C8-C9     1.497
C8:C10    1.389
C10:C11   1.382
C11-N12   1.466
N12=O13   1.221
N12-O14   1.219
C11:C15   1.384
C15-Br16  1.874
C15:C6    1.406

angle        value (degrees)
C1-C2-C3     124.1
C2-C3-N4     124.4
C2-C3-C6     119.0
N4-C3-C6     116.5
C3-N4-C5     118.3
C3-C6-N7     116.0
C3-C6-C15    122.5
N7-C6-C15    121.5
C6-N7-C8     120.5
N7-C8-C9     116.4
N7-C8-C10    121.8
C9-C8-C10    121.7
C8-C10-C11   117.6
C10-C11-N12  117.3

O=C1C[C@@H](Cc2ccccc2)CO1:

bond     length (Å)
O1=C2    1.195
C2-C3    1.516
C3-C4    1.524
C4-C5    1.533
C5-C6    1.503
C6:C7    1.396
C7:C8    1.389
C8:C9    1.392
C9:C10   1.389
C10:C11  1.392
C4-C12   1.528
C12-O13  1.438
O13-C2   1.357
C11:C6   1.394

angle      value (degrees)
O1-C2-C3   128.5
O1-C2-O13  122.5
C3-C2-O13  109.0
C2-C3-C4   103.4
C3-C4-C5   111.3
C3-C4-C12  100.5
C5-C4-C12  112.0
C4-C5-C6   112.7
C5-C6-C7   120.2
C5-C6-C11  121.2
C7-C6-C11  118.6
C6-C7-C8   120.8
C7-C8-C9   120.1
C8-C9-C10  119.6